# Bond dissociation enthalpy by substituent, calculated (isolated molecules, 298.15 K, ±2 kJ/mol)

| substituent | molecule | product | bond dissociation enthalpy (kJ/mol) |
| --- | --- | --- | --- |
| vinyl | C=CC(N)C(=O)NCCl | C=C[CH]C(=O)NCCl + [NH2] | 292.9 |
| ethynyl | C#CC(N)C(=O)NCCl | C#C[CH]C(=O)NCCl + [NH2] | 295.4 |
| phenyl | NC(C(=O)NCCl)c1ccccc1 | [NH2] + O=C([CH]c1ccccc1)NCCl | 315.3 |
| cyano | N#CC(N)C(=O)NCCl | N#C[CH]C(=O)NCCl + [NH2] | 315.4 |
| dimethylamino | CN(C)C(N)C(=O)NCCl | CN(C)[CH]C(=O)NCCl + [NH2] | 331.2 |
| formyl | NC(C=O)C(=O)NCCl | [NH2] + O=C[CH]C(=O)NCCl | 333.5 |
| cyclopropyl | NC(C(=O)NCCl)C1CC1 | [NH2] + O=C([CH]C1CC1)NCCl | 333.6 |
| acetyl | CC(=O)C(N)C(=O)NCCl | CC(=O)[CH]C(=O)NCCl + [NH2] | 334.5 |
| methoxy | COC(N)C(=O)NCCl | CO[CH]C(=O)NCCl + [NH2] | 334.7 |
| chloro | NC(Cl)C(=O)NCCl | [NH2] + O=C([CH]Cl)NCCl | 345.0 |
| tert-butyl | CC(C)(C)C(N)C(=O)NCCl | CC(C)(C)[CH]C(=O)NCCl + [NH2] | 345.1 |
| carboxy | NC(C(=O)O)C(=O)NCCl | [NH2] + O=C(O)[CH]C(=O)NCCl | 345.5 |
| carbamoyl | NC(=O)C(N)C(=O)NCCl | NC(=O)[CH]C(=O)NCCl + [NH2] | 350.8 |
| benzyl | NC(Cc1ccccc1)C(=O)NCCl | [NH2] + O=C([CH]Cc1ccccc1)NCCl | 352.3 |
| allyl | C=CCC(N)C(=O)NCCl | C=CC[CH]C(=O)NCCl + [NH2] | 352.4 |
| bromo | NC(Br)C(=O)NCCl | [NH2] + O=C([CH]Br)NCCl | 352.7 |
| acetoxy | CC(=O)OC(N)C(=O)NCCl | CC(=O)O[CH]C(=O)NCCl + [NH2] | 352.7 |
| trifluoromethyl | NC(C(=O)NCCl)C(F)(F)F | [NH2] + O=C([CH]C(F)(F)F)NCCl | 362.0 |
| methylsulfonyl | CS(=O)(=O)C(N)C(=O)NCCl | CS(=O)(=O)[CH]C(=O)NCCl + [NH2] | 366.8 |
| fluoro | NC(F)C(=O)NCCl | [NH2] + O=C([CH]F)NCCl | 367.7 |

| substituent | molecule | product | bond dissociation enthalpy (kJ/mol) |
| --- | --- | --- | --- |
| 4-(trifluoromethyl)phenyl | N#CCCOCc1ccc(C(F)(F)F)cc1 | N#CCCO[CH]c1ccc(C(F)(F)F)cc1 + [H] | 353.7 |
| dimethylphosphino | CP(C)COCCC#N | CP(C)[CH]OCCC#N + [H] | 388.0 |
| oxiranyl | N#CCCOCC1CO1 | N#CCCO[CH]C1CO1 + [H] | 395.6 |
| allyl | C=CCCOCCC#N | C=CC[CH]OCCC#N + [H] | 401.7 |
| chloro | N#CCCOCCl | N#CCCO[CH]Cl + [H] | 405.2 |
| H | COCCC#N | [CH2]OCCC#N + [H] | 406.1 |
| acetamido | CC(=O)NCOCCC#N | CC(=O)N[CH]OCCC#N + [H] | 411.7 |

| substituent | molecule | product | bond dissociation enthalpy (kJ/mol) |
| --- | --- | --- | --- |
| ethynyl | C#CCC#CCC(=O)OC | C#C[CH]C#CCC(=O)OC + [H] | 337.6 |
| dimethylamino | COC(=O)CC#CCN(C)C | COC(=O)CC#C[CH]N(C)C + [H] | 341.0 |
| amino | COC(=O)CC#CCN | COC(=O)CC#C[CH]N + [H] | 343.6 |
| methylthio | COC(=O)CC#CCSC | COC(=O)CC#C[CH]SC + [H] | 344.5 |
| acetamido | COC(=O)CC#CCNC(C)=O | COC(=O)CC#C[CH]NC(C)=O + [H] | 345.1 |
| formyl | COC(=O)CC#CCC=O | COC(=O)CC#C[CH]C=O + [H] | 345.2 |
| cyano | COC(=O)CC#CCC#N | COC(=O)CC#C[CH]C#N + [H] | 349.4 |
| hydroxy | COC(=O)CC#CCO | COC(=O)CC#C[CH]O + [H] | 350.0 |
| methoxy | COCC#CCC(=O)OC | CO[CH]C#CCC(=O)OC + [H] | 351.3 |
| methoxycarbonyl | COC(=O)CC#CCC(=O)OC | COC(=O)[CH]C#CCC(=O)OC + [H] | 355.6 |
| cyclopropyl | COC(=O)CC#CCC1CC1 | COC(=O)CC#C[CH]C1CC1 + [H] | 360.9 |
| carbamoyl | COC(=O)CC#CCC(N)=O | COC(=O)CC#C[CH]C(N)=O + [H] | 363.0 |
| chloro | COC(=O)CC#CCCl | COC(=O)CC#C[CH]Cl + [H] | 365.1 |
| bromo | COC(=O)CC#CCBr | COC(=O)CC#C[CH]Br + [H] | 369.8 |
| ethyl | CCCC#CCC(=O)OC | CC[CH]C#CCC(=O)OC + [H] | 372.8 |
| benzyl | COC(=O)CC#CCCc1ccccc1 | COC(=O)CC#C[CH]Cc1ccccc1 + [H] | 374.7 |
| aminomethyl | COC(=O)CC#CCCN | COC(=O)CC#C[CH]CN + [H] | 375.7 |
| hydroxymethyl | COC(=O)CC#CCCO | COC(=O)CC#C[CH]CO + [H] | 380.4 |
| methylsulfonyl | COC(=O)CC#CCS(C)(=O)=O | COC(=O)CC#C[CH]S(C)(=O)=O + [H] | 381.6 |
| trifluoromethyl | COC(=O)CC#CCC(F)(F)F | COC(=O)CC#C[CH]C(F)(F)F + [H] | 383.6 |